Proton affinities, calculated (isolated molecules, 298.15 K, machine-learned potential, ±0.6 kcal/mol)

CN(C)c1ccc2cccc(O)c2c1:

ion formed	atom	proton affinity (kcal/mol)
C[NH+](C)c1ccc2cccc(O)c2c1	N	228.8
CN(C)c1ccc2cccc([OH2+])c2c1	O	187.1

CN(C)c1ccc2cccc(S)c2c1:

ion formed	atom	proton affinity (kcal/mol)
C[NH+](C)c1ccc2cccc(S)c2c1	N	226.3
CN(C)c1ccc2cccc([SH2+])c2c1	S	200.4

CN(C)c1ccc2ccccc2c1:

ion formed	atom	proton affinity (kcal/mol)
C[NH+](C)c1ccc2ccccc2c1	N	227.0

CN(C)c1cccc2ccc(C(=O)O)cc12:

ion formed	atom	proton affinity (kcal/mol)
C[NH+](C)c1cccc2ccc(C(=O)O)cc12	N	224.7
CN(C)c1cccc2ccc(C(O)=[OH+])cc12	O	204.9

CN(C)c1cccc2ccc(C(F)(F)F)cc12:

ion formed	atom	proton affinity (kcal/mol)
C[NH+](C)c1cccc2ccc(C(F)(F)F)cc12	N	221.4

CN(C)c1cccc2ccc(C(N)=O)cc12:

ion formed	atom	proton affinity (kcal/mol)
C[NH+](C)c1cccc2ccc(C(N)=O)cc12	N	226.6
CN(C)c1cccc2ccc(C(N)=[OH+])cc12	O	219.1